## Enthalpies of homolysis, calculated (gas phase, 298.15 K, some bonds left out, from a machine-learned potential, ±0.5 kcal/mol)

### CCC(=O)N(C)CC(=O)O

bond: radicals formed, enthalpy of homolysis (kcal/mol)
- C-C: [CH2]N(C)C(=O)CC + O=[C]O, 84.0
- C-N: CCC(=O)[N]C + [CH2]C(=O)O, 85.3
- C-C: ethyl radical ([CH2]C) + CN([C]=O)CC(=O)O, 86.7
- C-C: methyl radical ([CH3]) + [CH2]C(=O)N(C)CC(=O)O, 86.7
- C-N: CCC(=O)[N]CC(=O)O + methyl radical ([CH3]), 89.4
- C-H: CCC(=O)N(C)[CH]C(=O)O + hydrogen atom ([H]), 89.5
- C-N: CC[C]=O + C[N]CC(=O)O, 90.4
- C-H: [CH2]N(CC(=O)O)C(=O)CC + hydrogen atom ([H]), 93.3
- C-H: C[CH]C(=O)N(C)CC(=O)O + hydrogen atom ([H]), 93.6
- C-H: [CH2]CC(=O)N(C)CC(=O)O + hydrogen atom ([H]), 102.3
- C-O: CCC(=O)N(C)C[C]=O + hydroxyl radical ([OH]), 109.1

### CCC(=O)N(C)CC(=O)OC

- C-C: [CH2]N(C)C(=O)CC + CO[C]=O, 85.2
- C-N: CCC(=O)[N]C + [CH2]C(=O)OC, 85.7
- C-C: ethyl radical ([CH2]C) + COC(=O)CN(C)[C]=O, 86.7
- C-C: methyl radical ([CH3]) + [CH2]C(=O)N(C)CC(=O)OC, 87.2
- C-H: CCC(=O)N(C)[CH]C(=O)OC + hydrogen atom ([H]), 88.0
- C-N: CCC(=O)[N]CC(=O)OC + methyl radical ([CH3]), 89.3
- C-N: CC[C]=O + C[N]CC(=O)OC, 93.2
- C-H: [CH2]N(CC(=O)OC)C(=O)CC + hydrogen atom ([H]), 93.4
- C-H: C[CH]C(=O)N(C)CC(=O)OC + hydrogen atom ([H]), 94.5
- C-H: [CH2]OC(=O)CN(C)C(=O)CC + hydrogen atom ([H]), 99.7
- C-O: CCC(=O)N(C)C[C]=O + methoxy radical (C[O]), 100.4
- C-H: [CH2]CC(=O)N(C)CC(=O)OC + hydrogen atom ([H]), 101.8

### CCC(=O)N(C)CC(C)=O

- C-C: [CH2]N(C)C(=O)CC + acetyl radical (C[C]=O), 75.7
- C-N: CCC(=O)[N]C + [CH2]C(C)=O, 84.4
- C-H: CCC(=O)N(C)[CH]C(C)=O + hydrogen atom ([H]), 84.5
- C-C: CCC(=O)N(C)C[C]=O + methyl radical ([CH3]), 85.3
- C-C: ethyl radical ([CH2]C) + CC(=O)CN(C)[C]=O, 86.8
- C-C: methyl radical ([CH3]) + [CH2]C(=O)N(C)CC(C)=O, 87.1
- C-N: CCC(=O)[N]CC(C)=O + methyl radical ([CH3]), 88.8
- C-N: CC[C]=O + C[N]CC(C)=O, 91.5
- C-H: [CH2]N(CC(C)=O)C(=O)CC + hydrogen atom ([H]), 93.0
- C-H: C[CH]C(=O)N(C)CC(C)=O + hydrogen atom ([H]), 94.4
- C-H: [CH2]C(=O)CN(C)C(=O)CC + hydrogen atom ([H]), 96.8
- C-H: [CH2]CC(=O)N(C)CC(C)=O + hydrogen atom ([H]), 101.8

### CCC(=O)N(C)CC(C)C

- C-C: [CH2]N(C)C(=O)CC + isopropyl radical (C[CH]C), 80.1
- C-C: ethyl radical ([CH2]C) + CC(C)CN(C)[C]=O, 84.8
- C-C: methyl radical ([CH3]) + [CH2]C(=O)N(C)CC(C)C, 86.8
- C-N: CCC(=O)[N]CC(C)C + methyl radical ([CH3]), 88.0
- C-C: C[CH]CN(C)C(=O)CC + methyl radical ([CH3]), 88.7
- C-N: CC[C]=O + C[N]CC(C)C, 90.0
- C-N: CCC(=O)[N]C + [CH2]C(C)C, 90.1
- C-H: [CH2]N(CC(C)C)C(=O)CC + hydrogen atom ([H]), 91.5
- C-H: C[CH]C(=O)N(C)CC(C)C + hydrogen atom ([H]), 94.2
- C-H: CCC(=O)N(C)[CH]C(C)C + hydrogen atom ([H]), 94.7
- C-H: CCC(=O)N(C)C[C](C)C + hydrogen atom ([H]), 96.9
- C-H: [CH2]CC(=O)N(C)CC(C)C + hydrogen atom ([H]), 101.7
- C-H: [CH2]C(C)CN(C)C(=O)CC + hydrogen atom ([H]), 101.8

### CCC(=O)N(C)CC(F)(F)F

- C-C: ethyl radical ([CH2]C) + CN([C]=O)CC(F)(F)F, 86.5
- C-C: methyl radical ([CH3]) + [CH2]C(=O)N(C)CC(F)(F)F, 87.0
- C-N: CCC(=O)[N]CC(F)(F)F + methyl radical ([CH3]), 89.5
- C-N: CC[C]=O + C[N]CC(F)(F)F, 90.3
- C-N: CCC(=O)[N]C + [CH2]C(F)(F)F, 90.4
- C-C: [CH2]N(C)C(=O)CC + F[C](F)F, 90.6
- C-H: [CH2]N(CC(F)(F)F)C(=O)CC + hydrogen atom ([H]), 93.2
- C-H: C[CH]C(=O)N(C)CC(F)(F)F + hydrogen atom ([H]), 94.1
- C-H: CCC(=O)N(C)[CH]C(F)(F)F + hydrogen atom ([H]), 94.4
- C-H: [CH2]CC(=O)N(C)CC(F)(F)F + hydrogen atom ([H]), 101.9
- C-F: CCC(=O)N(C)C[C](F)F + fluorine atom ([F]), 127.4

### CCC(=O)N(C)CC1CC1

- C-C: ethyl radical ([CH2]C) + CN([C]=O)CC1CC1, 84.9
- C-C: methyl radical ([CH3]) + [CH2]C(=O)N(C)CC1CC1, 86.8
- C-N: CCC(=O)[N]C + [CH2]C1CC1, 87.0
- C-N: CCC(=O)[N]CC1CC1 + methyl radical ([CH3]), 88.5
- C-N: CC[C]=O + C[N]CC1CC1, 90.3
- C-C: [CH2]N(C)C(=O)CC + [CH]1CC1, 90.6
- C-H: CCC(=O)N(C)[CH]C1CC1 + hydrogen atom ([H]), 91.5
- C-H: [CH2]N(CC1CC1)C(=O)CC + hydrogen atom ([H]), 91.8
- C-H: C[CH]C(=O)N(C)CC1CC1 + hydrogen atom ([H]), 94.2
- C-H: [CH2]CC(=O)N(C)CC1CC1 + hydrogen atom ([H]), 101.7
- C-H: CCC(=O)N(C)C[C]1CC1 + hydrogen atom ([H]), 106.2
- C-H: CCC(=O)N(C)CC1[CH]C1 + hydrogen atom ([H]), 108.7